**Isomers of C6H9FOS, computed (gas phase, 298.15 K, ±0.19 kcal/mol)**

isomer	relative enthalpy (kcal/mol)
C[S@](=O)C1=CCC[C@H]1F	0.6
C[S@](=O)C1=CCC[C@@H]1F	0.0